**Calculated binding of pairs of molecules (isolated molecules, best geometry found, against the relaxed molecules far apart, machine-learned potential, ±0.004 eV)**

pair: energy gained on contact (eV)
C[P@@H]N with Fc1ccccc1: 0.175
C=CCOC#N with c1cnc[nH]1: 0.322